Bonds broken and formed (computed, gas phase, 298.15 K, bond dissociation enthalpies in kJ/mol, ±3 kJ/mol)

COC(NC(=O)c1ccccc1)C(=O)O + hydrogen chloride, Cl -> COC(Cl)(NC(=O)c1ccccc1)C(=O)O + hydrogen, [H][H]
Broken: C-H in COC(NC(=O)c1ccccc1)C(=O)O 370, Cl-H in hydrogen chloride, Cl 431
Formed: C-Cl in COC(Cl)(NC(=O)c1ccccc1)C(=O)O 291, H-H in hydrogen, [H][H] 435
ΔH = 801 - 726 = 75 kJ/mol